Conformers of O=C(N[C@@H]1CO1)[C@H]1CCCCSC1, calculated (isolated molecules, atoms numbered as in the SMILES, hydrogens last, from a machine-learned potential, ±0.1 kcal/mol)

conformer,shape,relative energy (kcal/mol)
1,O1-C2-N3-C4 9°; C2-N3-C4-C5 177°; O1-C2-C7-C8 110°,0.00
2,O1-C2-N3-C4 7°; C2-N3-C4-C5 -177°; O1-C2-C7-C8 -64°,1.29
3,O1-C2-N3-C4 11°; C2-N3-C4-C5 -174°; O1-C2-C7-C8 -118°,2.24
4,O1-C2-N3-C4 8°; C2-N3-C4-C5 -173°; O1-C2-C7-C8 160°,2.59
5,O1-C2-N3-C4 -173°; C2-N3-C4-C5 150°; O1-C2-C7-C8 -38°,2.68